Calculated bond strengths of COCC=C(C)CN (gas phase, 298.15 K, ±0.02 eV)

bond: radicals formed, bond dissociation enthalpy (eV)
C-H: COC[C]=C(C)CN + hydrogen atom ([H]), 4.718
N-H: COCC=C(C)C[NH] + hydrogen atom ([H]), 4.333
C-C: COCC=[C]CN + methyl radical ([CH3]), 4.261
C-C: [CH2]OC + [CH]=C(C)CN, 4.172
C-H: [CH2]OCC=C(C)CN + hydrogen atom ([H]), 4.163
C-C: C[C]=CCOC + [CH2]N, 3.913
C-H: [CH2]C(=CCOC)CN + hydrogen atom ([H]), 3.814
C-O: methyl radical ([CH3]) + CC(=CC[O])CN, 3.633
C-H: CO[CH]C=C(C)CN + hydrogen atom ([H]), 3.499
C-H: COCC=C(C)[CH]N + hydrogen atom ([H]), 3.413
C-N: [CH2]C(C)=CCOC + amino radical ([NH2]), 3.104
C-O: methoxy radical (C[O]) + [CH2]C=C(C)CN, 3.006